Calculated heats of reaction (isolated molecules, 298.15 K, from a machine-learned potential, ±0.8 kcal/mol):

reaction: type | ΔH (kcal/mol) | Gibbs energy of reaction (kcal/mol)
- C#Cc1ccc(C(=O)OC)cc1 + C (methane) -> C#Cc1ccc(C)cc1 ((4-methylphenyl)acetylene) + COC=O (methyl formate): exchange of groups with methane | 9.5 | 6.8
- C#Cc1ccc(C(=O)OC)cc1 + O[N+](=O)[O-] (nitric acid) -> C#Cc1ccc(C(=O)OC)c([N+](=O)[O-])c1 + O (water): nitration of the aromatic ring with nitric acid | -22.7 | -21.3
- C#Cc1ccc(C(C)C)cc1 + C (methane) -> C#Cc1ccc(C)cc1 ((4-methylphenyl)acetylene) + CCC (propane): exchange of groups with methane | 3.8 | 1.4
- C#Cc1ccc(C(C)C)cc1 + ClCl (chlorine) -> C#Cc1ccc(C(C)C)cc1Cl + Cl (hydrogen chloride): chlorination of the aromatic ring | -28.6 | -28.0
- C#Cc1ccc(C(N)=O)cc1 + [H][H] (hydrogen) -> C=Cc1ccc(C(N)=O)cc1: hydrogenation of the C#C bond to C=C | -41.1 | -32.4
- C#Cc1ccc(C(N)=O)cc1 + C (methane) -> C#Cc1ccc(C)cc1 ((4-methylphenyl)acetylene) + NC=O (formamide): exchange of groups with methane | 7.8 | 4.7
- C#Cc1ccc(C=O)cc1 + OO (hydrogen peroxide) -> C#Cc1ccc(C(=O)O)cc1 + O (water): oxidation of the C(=O)-H group with hydrogen peroxide | -87.2 | -85.9
- C#Cc1ccc(C=O)cc1 + C (methane) -> C#C (acetylene) + Cc1ccc(C=O)cc1: exchange of groups with methane | 7.3 | 6.6
- C#Cc1ccc(CO)cc1 + ClCl (chlorine) -> C#Cc1ccc(CO)c(Cl)c1 + Cl (hydrogen chloride): chlorination of the aromatic ring | -30.0 | -29.0
- C#Cc1ccc(CO)cc1 + C (methane) -> C#C (acetylene) + Cc1ccc(CO)cc1: exchange of groups with methane | 7.4 | 6.8
- C#Cc1ccc(N(C)C)cc1 + [H][H] (hydrogen) -> C=Cc1ccc(N(C)C)cc1: hydrogenation of the C#C bond to C=C | -40.3 | -31.5
- C#Cc1ccc(N(C)C)cc1 + O[N+](=O)[O-] (nitric acid) -> C#Cc1ccc(N(C)C)c([N+](=O)[O-])c1 + O (water): nitration of the aromatic ring with nitric acid | -24.7 | -22.8
- C#Cc1ccc(NC(C)=O)cc1 + O[N+](=O)[O-] (nitric acid) -> C#Cc1ccc(NC(C)=O)cc1[N+](=O)[O-] + O (water): nitration of the aromatic ring with nitric acid | -25.4 | -23.9
- C#Cc1ccc(NC(C)=O)cc1 + ClCl (chlorine) -> C#Cc1ccc(NC(C)=O)c(Cl)c1 + Cl (hydrogen chloride): chlorination of the aromatic ring | -30.0 | -29.3
- C#Cc1ccc(OC(F)(F)F)cc1 + ClCl (chlorine) -> C#Cc1ccc(OC(F)(F)F)cc1Cl + Cl (hydrogen chloride): chlorination of the aromatic ring | -27.4 | -26.8
- C#Cc1ccc(OC(F)(F)F)cc1 + O[N+](=O)[O-] (nitric acid) -> C#Cc1ccc(OC(F)(F)F)c([N+](=O)[O-])c1 + O (water): nitration of the aromatic ring with nitric acid | -22.1 | -20.8
- C#Cc1ccc(ON=O)cc1 + O[N+](=O)[O-] (nitric acid) -> C#Cc1ccc(ON=O)c([N+](=O)[O-])c1 + O (water): nitration of the aromatic ring with nitric acid | -24.1 | -22.8
- C#Cc1ccc(ON=O)cc1 + O[N+](=O)[O-] (nitric acid) -> C#Cc1ccc(ON=O)cc1[N+](=O)[O-] + O (water): nitration of the aromatic ring with nitric acid | -24.3 | -22.9
- C#Cc1ccc(OS(=O)(=O)O)cc1 + C (methane) -> C#C (acetylene) + Cc1ccc(OS(=O)(=O)O)cc1: exchange of groups with methane | 7.3 | 6.6
- C#Cc1ccc(OS(=O)(=O)O)cc1 + ClCl (chlorine) -> C#Cc1ccc(OS(=O)(=O)O)c(Cl)c1 + Cl (hydrogen chloride): chlorination of the aromatic ring | -27.5 | -26.6
- C#Cc1ccc(P(=O)(OC)OC)cc1 + ClCl (chlorine) -> C#Cc1ccc(P(=O)(OC)OC)c(Cl)c1 + Cl (hydrogen chloride): chlorination of the aromatic ring | -26.8 | -26.1
- C#Cc1ccc(P(=O)(OC)OC)cc1 + ClCl (chlorine) -> C#Cc1ccc(P(=O)(OC)OC)cc1Cl + Cl (hydrogen chloride): chlorination of the aromatic ring | -27.9 | -27.2
- C#Cc1ccc(S(C)(=O)=O)cc1 + O[N+](=O)[O-] (nitric acid) -> C#Cc1ccc(S(C)(=O)=O)c([N+](=O)[O-])c1 + O (water): nitration of the aromatic ring with nitric acid | -22.0 | -20.2
- C#Cc1ccc(S(C)(=O)=O)cc1 + O[N+](=O)[O-] (nitric acid) -> C#Cc1ccc(S(C)(=O)=O)cc1[N+](=O)[O-] + O (water): nitration of the aromatic ring with nitric acid | -23.2 | -21.7